**Conformers, computed (gas phase, atoms numbered as in the SMILES, hydrogens last, ±0.004 eV)**

C[Si](C)(C)C/C(O)=C\c1ccccc1

conformer,shape,relative energy (eV)
1,C1-Si2-C5-C6 -176°; Si2-C5-C6-O7 83°; C5-C6-O7-H26 -179°; C6-C8-C9-C10 131°,0.000
2,C1-Si2-C5-C6 65°; Si2-C5-C6-O7 84°; C5-C6-O7-H26 -178°; C6-C8-C9-C10 -50°,0.000
3,C1-Si2-C5-C6 -165°; Si2-C5-C6-O7 -72°; C5-C6-O7-H26 180°; C6-C8-C9-C10 52°,0.003
4,C1-Si2-C5-C6 75°; Si2-C5-C6-O7 -67°; C5-C6-O7-H26 -179°; C6-C8-C9-C10 -134°,0.004
5,C1-Si2-C5-C6 -42°; Si2-C5-C6-O7 -66°; C5-C6-O7-H26 -179°; C6-C8-C9-C10 51°,0.005

Cc1ccc(/C=C(/O)CBr)cc1

conformer,shape,relative energy (eV)
1,C4-C5-C6-C7 39°; C6-C7-O8-H19 7°; C6-C7-C9-Br10 -106°,0.000
2,C4-C5-C6-C7 45°; C6-C7-O8-H19 -153°; C6-C7-C9-Br10 128°,0.017